Relaxed molecules: calculated positions (Å); atoms in the order of the SMILES, hydrogens last

# CC/C=C/C[SiH3]

atom x y z
C1 -1.747 -2.132 0.554
C2 -1.862 -0.882 -0.314
C3 -0.519 -0.360 -0.721
C4 -0.056 0.857 -0.431
C5 1.311 1.360 -0.781
Si6 2.384 1.522 0.749
H7 -1.186 -1.919 1.464
H8 -1.225 -2.926 0.021
H9 -2.729 -2.508 0.838
H10 -2.444 -1.122 -1.207
H11 -2.405 -0.101 0.219
H12 0.118 -1.044 -1.278
H13 -0.692 1.534 0.131
H14 1.797 0.682 -1.486
H15 1.251 2.340 -1.262
H16 2.597 0.195 1.358
H17 1.711 2.393 1.735
H18 3.697 2.113 0.413

Double bond: C3=C4

Angles: C1–C2–C3 112°, C2–C3–C4 125°, C3–C4–C5 125°, C4–C5–Si6 111°

C3=C4 E: C2 and C5 on opposite sides

# CS(=O)(=O)c1cccc(/C=C/C=O)c1

atom x y z
C1 1.664 0.258 3.350
S2 -0.073 0.384 3.049
O3 -0.551 1.547 3.735
O4 -0.651 -0.905 3.292
C5 -0.165 0.701 1.313
C6 -0.122 2.011 0.856
C7 -0.194 2.243 -0.515
C8 -0.309 1.182 -1.401
C9 -0.359 -0.140 -0.938
C10 -0.492 -1.286 -1.836
C11 -0.488 -1.267 -3.179
C12 -0.632 -2.518 -3.926
O13 -0.636 -2.586 -5.136
C14 -0.288 -0.370 0.437
H15 2.067 -0.569 2.772
H16 1.767 0.066 4.416
H17 2.140 1.198 3.085
H18 -0.059 2.825 1.564
H19 -0.172 3.256 -0.891
H20 -0.378 1.384 -2.459
H21 -0.600 -2.251 -1.348
H22 -0.379 -0.362 -3.761
H23 -0.742 -3.426 -3.307
H24 -0.348 -1.375 0.832

Double bonds: S2=O3, S2=O4, C10=C11, C12=O13
Aromatic bonds: C5:C6, C5:C14, C6:C7, C7:C8, C8:C9, C9:C14

Angles: C1–S2–O3 108°, C1–S2–O4 108°, C1–S2–C5 103°, O3–S2–O4 121°, O3–S2–C5 108°, O4–S2–C5 108°, S2–C5–C6 119°, S2–C5–C14 119°, C6–C5–C14 122°, C5–C6–C7 119°, C6–C7–C8 120°, C7–C8–C9 121°, C8–C9–C10 123°, C8–C9–C14 119°, C10–C9–C14 119°, C9–C10–C11 127°, C10–C11–C12 120°, C11–C12–O13 124°, C5–C14–C9 120°

C10=C11 E: C9 and C12 on opposite sides

# C#CCc1ccc(C#N)o1

atom x y z
C1 2.880 1.912 0.021
C2 1.826 1.622 -0.484
C3 0.553 1.250 -1.102
C4 -0.080 0.066 -0.448
C5 0.228 -1.258 -0.413
C6 -0.759 -1.878 0.406
C7 -1.592 -0.880 0.804
C8 -2.754 -0.886 1.616
N9 -3.701 -0.917 2.281
O10 -1.191 0.317 0.291
H11 3.807 2.170 0.469
H12 -0.144 2.086 -1.044
H13 0.715 1.039 -2.159
H14 1.060 -1.727 -0.904
H15 -0.849 -2.917 0.669

Triple bonds: C1#C2, C8#N9
Aromatic bonds: C4:C5, C4:O10, C5:C6, C6:C7, C7:O10

Angles: C1–C2–C3 179°, C2–C3–C4 113°, C3–C4–C5 133°, C3–C4–O10 116°, C5–C4–O10 111°, C4–C5–C6 106°, C5–C6–C7 106°, C6–C7–C8 132°, C6–C7–O10 111°, C8–C7–O10 117°, C7–C8–N9 179°, C4–O10–C7 106°

# Fc1ccc(/C=C\Cc2ccc(Cl)cc2)cc1

atom x y z
F1 -3.075 3.067 3.688
C2 -2.577 2.641 2.516
C3 -3.415 1.982 1.634
C4 -2.891 1.551 0.422
C5 -1.546 1.756 0.097
C6 -1.037 1.278 -1.200
C7 0.135 0.670 -1.431
C8 1.163 0.269 -0.412
C9 1.579 -1.168 -0.610
C10 0.669 -2.196 -0.359
C11 1.015 -3.525 -0.559
C12 2.289 -3.829 -1.021
Cl13 2.731 -5.484 -1.278
C14 3.214 -2.828 -1.280
C15 2.849 -1.501 -1.071
C16 -0.742 2.444 1.009
C17 -1.249 2.889 2.225
H18 -4.450 1.819 1.896
H19 -3.533 1.037 -0.280
H20 -1.702 1.419 -2.045
H21 0.357 0.381 -2.452
H22 0.764 0.400 0.594
H23 2.045 0.909 -0.494
H24 -0.325 -1.951 -0.006
H25 0.312 -4.319 -0.360
H26 4.200 -3.085 -1.637
H27 3.568 -0.718 -1.271
H28 0.287 2.660 0.756
H29 -0.637 3.428 2.931

Double bond: C6=C7
Aromatic bonds: C2:C3, C2:C17, C3:C4, C4:C5, C5:C16, C9:C10, C9:C15, C10:C11, C11:C12, C12:C14, C14:C15, C16:C17

Angles: F1–C2–C3 119°, F1–C2–C17 119°, C3–C2–C17 122°, C2–C3–C4 118°, C3–C4–C5 121°, C4–C5–C6 119°, C4–C5–C16 118°, C6–C5–C16 122°, C5–C6–C7 127°, C6–C7–C8 127°, C7–C8–C9 111°, C8–C9–C10 120°, C8–C9–C15 122°, C10–C9–C15 119°, C9–C10–C11 121°, C10–C11–C12 119°, C11–C12–Cl13 120°, C11–C12–C14 121°, Cl13–C12–C14 119°, C12–C14–C15 119°, C9–C15–C14 121°, C5–C16–C17 121°, C2–C17–C16 118°

C6=C7 Z: C5 and C8 on the same side

# C#C[C@H](C=C)O/C=C/F

atom x y z
C1 1.938 1.250 -0.480
C2 1.047 0.495 -0.184
C3 -0.033 -0.423 0.190
C4 0.255 -1.858 -0.144
C5 1.400 -2.313 -0.642
O6 -1.256 -0.100 -0.471
C7 -1.901 1.017 -0.044
C8 -1.476 1.899 0.858
F9 -2.279 2.937 1.169
H10 2.716 1.922 -0.745
H11 -0.203 -0.340 1.271
H12 -0.568 -2.529 0.068
H13 1.533 -3.366 -0.841
H14 2.222 -1.647 -0.861
H15 -2.857 1.144 -0.528
H16 -0.535 1.913 1.380

Double bonds: C4=C5, C7=C8
Triple bond: C1#C2

Angles: C1–C2–C3 179°, C2–C3–C4 114°, C2–C3–O6 112°, C4–C3–O6 106°, C3–C4–C5 125°, C3–O6–C7 117°, O6–C7–C8 127°, C7–C8–F9 118°

C3 [C@H]: H11, C4, O6 anticlockwise seen from C2
C7=C8 E: O6 and F9 on opposite sides

# C=C(CO/C=C/C(=O)O)[Si](C)(C)C

atom x y z
C1 -0.201 0.629 -2.716
C2 -0.042 0.161 -1.473
C3 -0.010 1.138 -0.337
O4 -0.862 0.647 0.706
C5 -0.887 1.354 1.836
C6 -0.221 2.487 2.108
C7 -0.403 3.083 3.433
O8 -1.089 2.653 4.330
O9 0.311 4.225 3.560
Si10 0.223 -1.668 -1.110
C11 -1.353 -2.435 -0.470
C12 0.738 -2.522 -2.688
C13 1.574 -1.801 0.173
H14 -0.171 -0.023 -3.580
H15 -0.358 1.685 -2.914
H16 -0.350 2.131 -0.642
H17 1.004 1.225 0.068
H18 -1.535 0.913 2.580
H19 0.434 2.986 1.413
H20 0.136 4.546 4.454
H21 -2.150 -2.356 -1.210
H22 -1.203 -3.493 -0.250
H23 -1.685 -1.938 0.439
H24 -0.043 -2.468 -3.448
H25 0.930 -3.579 -2.493
H26 1.647 -2.086 -3.103
H27 1.291 -1.287 1.094
H28 2.508 -1.366 -0.185
H29 1.767 -2.845 0.425

Double bonds: C1=C2, C5=C6, C7=O8

Angles: C1–C2–C3 119°, C1–C2–Si10 122°, C3–C2–Si10 119°, C2–C3–O4 108°, C3–O4–C5 117°, O4–C5–C6 128°, C5–C6–C7 118°, C6–C7–O8 127°, C6–C7–O9 111°, O8–C7–O9 122°, C2–Si10–C11 110°, C2–Si10–C12 109°, C2–Si10–C13 108°, C11–Si10–C12 110°, C11–Si10–C13 110°, C12–Si10–C13 110°

C5=C6 E: O4 and C7 on opposite sides